Conformers of CC(=O)CCC(=O)C[C@@H](O)[C@@H]1CO1, calculated (isolated molecules, atoms numbered as in the SMILES, hydrogens last, machine-learned potential, ±0.4 kJ/mol)

conformer	shape	relative energy (kJ/mol)
1	C1-C2-C4-C5 -147°; C2-C4-C5-C6 65°; C4-C5-C6-O7 -2°; C5-C6-C8-C9 88°; C6-C8-C9-O10 -66°; hydrogen bond O10-H···O13 2.17 Å	0.0
2	C1-C2-C4-C5 180°; C2-C4-C5-C6 63°; C4-C5-C6-O7 37°; C5-C6-C8-C9 179°; C6-C8-C9-O10 172°; hydrogen bond O10-H···O13 2.15 Å	1.9
3	C1-C2-C4-C5 155°; C2-C4-C5-C6 -67°; C4-C5-C6-O7 -3°; C5-C6-C8-C9 98°; C6-C8-C9-O10 -59°; hydrogen bond O10-H···O13 2.19 Å	4.5
4	C1-C2-C4-C5 -173°; C2-C4-C5-C6 -175°; C4-C5-C6-O7 0°; C5-C6-C8-C9 170°; C6-C8-C9-O10 63°; hydrogen bond O10-H···O7 2.08 Å	8.3
5	C1-C2-C4-C5 178°; C2-C4-C5-C6 180°; C4-C5-C6-O7 2°; C5-C6-C8-C9 -164°; C6-C8-C9-O10 -60°; hydrogen bond O10-H···O7 2.02 Å	10.3